Conformers, calculated (isolated molecules, atoms numbered as in the SMILES, hydrogens last, ±0.4 kJ/mol)

**NC[C@@H](CO)c1csc(N)n1**

| conformer | shape | ΔE (kJ/mol) |
| --- | --- | --- |
| 1 | H12-N1-C2-C3 -78°; N1-C2-C3-C4 52°; C2-C3-C4-O5 50°; C3-C4-O5-H19 52°; C2-C3-C6-C7 104°; hydrogen bond O5-H···N11 2.06 Å | 0.0 |
| 2 | H12-N1-C2-C3 73°; N1-C2-C3-C4 61°; C2-C3-C4-O5 -69°; C3-C4-O5-H19 48°; C2-C3-C6-C7 126°; hydrogen bond O5-H···N1 1.97 Å | 2.3 |
| 3 | H12-N1-C2-C3 -58°; N1-C2-C3-C4 173°; C2-C3-C4-O5 56°; C3-C4-O5-H19 50°; C2-C3-C6-C7 103°; hydrogen bond O5-H···N11 2.02 Å | 3.1 |
| 4 | H12-N1-C2-C3 -62°; N1-C2-C3-C4 -72°; C2-C3-C4-O5 60°; C3-C4-O5-H19 54°; C2-C3-C6-C7 91°; hydrogen bond O5-H···N11 2.00 Å | 5.1 |
| 5 | H12-N1-C2-C3 -163°; N1-C2-C3-C4 66°; C2-C3-C4-O5 57°; C3-C4-O5-H19 49°; C2-C3-C6-C7 106°; hydrogen bond O5-H···N11 2.02 Å | 6.5 |

**NC[C@@H](CO/C=N\O)c1ncc(Cl)cc1F**

| conformer | shape | ΔE (kJ/mol) |
| --- | --- | --- |
| 1 | H17-N1-C2-C3 170°; N1-C2-C3-C4 -50°; C2-C3-C4-O5 -63°; C3-C4-O5-C6 97°; C4-O5-C6-N7 -177°; hydrogen bond N1-H···N10 2.30 Å | 0.0 |
| 2 | H17-N1-C2-C3 75°; N1-C2-C3-C4 -179°; C2-C3-C4-O5 179°; C3-C4-O5-C6 82°; C4-O5-C6-N7 -168° | 1.0 |
| 3 | H17-N1-C2-C3 -54°; N1-C2-C3-C4 179°; C2-C3-C4-O5 179°; C3-C4-O5-C6 79°; C4-O5-C6-N7 -164° | 1.8 |
| 4 | H17-N1-C2-C3 -59°; N1-C2-C3-C4 176°; C2-C3-C4-O5 -68°; C3-C4-O5-C6 173°; C4-O5-C6-N7 177° | 3.2 |

**NC[C@@H](CO/C=N/O)c1nnsn1**

| conformer | shape | ΔE (kJ/mol) |
| --- | --- | --- |
| 1 | H14-N1-C2-C3 -54°; N1-C2-C3-C4 179°; C2-C3-C4-O5 -177°; C3-C4-O5-C6 -179°; C4-O5-C6-N7 -1° | 0.0 |
| 2 | H14-N1-C2-C3 -60°; N1-C2-C3-C4 -49°; C2-C3-C4-O5 -172°; C3-C4-O5-C6 -179°; C4-O5-C6-N7 -2° | 0.1 |
| 3 | H14-N1-C2-C3 74°; N1-C2-C3-C4 65°; C2-C3-C4-O5 -176°; C3-C4-O5-C6 -179°; C4-O5-C6-N7 0° | 0.4 |
| 4 | H14-N1-C2-C3 172°; N1-C2-C3-C4 -178°; C2-C3-C4-O5 -178°; C3-C4-O5-C6 80°; C4-O5-C6-N7 0° | 0.4 |
| 5 | H14-N1-C2-C3 172°; N1-C2-C3-C4 -179°; C2-C3-C4-O5 -65°; C3-C4-O5-C6 179°; C4-O5-C6-N7 0° | 0.8 |

**NC[C@@H](CO/C=N\O)c1nnsn1**

| conformer | shape | ΔE (kJ/mol) |
| --- | --- | --- |
| 1 | H14-N1-C2-C3 177°; N1-C2-C3-C4 -53°; C2-C3-C4-O5 -63°; C3-C4-O5-C6 99°; C4-O5-C6-N7 -177° | 0.0 |
| 2 | H14-N1-C2-C3 -86°; N1-C2-C3-C4 55°; C2-C3-C4-O5 53°; C3-C4-O5-C6 89°; C4-O5-C6-N7 -163° | 0.1 |
| 3 | H14-N1-C2-C3 79°; N1-C2-C3-C4 170°; C2-C3-C4-O5 63°; C3-C4-O5-C6 168°; C4-O5-C6-N7 176° | 1.9 |
| 4 | H14-N1-C2-C3 170°; N1-C2-C3-C4 180°; C2-C3-C4-O5 -64°; C3-C4-O5-C6 -180°; C4-O5-C6-N7 -179° | 4.6 |

**NC[C@@H](Cc1ncc([N+](=O)[O-])cc1S)c1ncncn1**

| conformer | shape | ΔE (kJ/mol) |
| --- | --- | --- |
| 1 | H21-N1-C2-C3 175°; N1-C2-C3-C4 -53°; C2-C3-C4-C5 -61°; C3-C4-C5-N6 -67°; C7-C8-N9-O10 -179°; hydrogen bond N1-H···N20 2.28 Å | 0.0 |
| 2 | H21-N1-C2-C3 178°; N1-C2-C3-C4 61°; C2-C3-C4-C5 63°; C3-C4-C5-N6 76°; C7-C8-N9-O10 -1° | 3.6 |
| 3 | H21-N1-C2-C3 -64°; N1-C2-C3-C4 -177°; C2-C3-C4-C5 180°; C3-C4-C5-N6 66°; C7-C8-N9-O10 -178° | 9.7 |
| 4 | H21-N1-C2-C3 -76°; N1-C2-C3-C4 -61°; C2-C3-C4-C5 -175°; C3-C4-C5-N6 56°; C7-C8-N9-O10 179° | 10.3 |
| 5 | H21-N1-C2-C3 57°; N1-C2-C3-C4 64°; C2-C3-C4-C5 -174°; C3-C4-C5-N6 60°; C7-C8-N9-O10 0° | 10.8 |

**NC/C(Cc1nnno1)=N/OC(F)F**

| conformer | shape | ΔE (kJ/mol) |
| --- | --- | --- |
| 1 | H15-N1-C2-C3 -163°; N1-C2-C3-C4 56°; C2-C3-C4-C5 90°; C3-C4-C5-N6 -16°; C3-N10-O11-C12 -171° | 0.0 |
| 2 | H15-N1-C2-C3 80°; N1-C2-C3-C4 61°; C2-C3-C4-C5 89°; C3-C4-C5-N6 -70°; C3-N10-O11-C12 171° | 3.4 |
| 3 | H15-N1-C2-C3 -165°; N1-C2-C3-C4 56°; C2-C3-C4-C5 109°; C3-C4-C5-N6 143°; C3-N10-O11-C12 -171° | 3.7 |
| 4 | H15-N1-C2-C3 63°; N1-C2-C3-C4 -176°; C2-C3-C4-C5 94°; C3-C4-C5-N6 -80°; C3-N10-O11-C12 -179° | 9.4 |